Geometry and vibrations of COC(=O)[C@@]1([C@H](O)c2cnn[nH]2)CCO[C@@H]1C, C10H15N3O4, computed (isolated molecules, Å, at the energy minimum):

32
COC(=O)[C@@]1([C@H](O)c2cnn[nH]2)CCO[C@@H]1C
C -1.18 0.14 3.43
O -0.51 0.56 2.24
C -0.44 -0.38 1.29
O -0.89 -1.49 1.42
C 0.35 0.06 0.07
C -0.16 -0.73 -1.16
O 0.59 -0.40 -2.32
C -1.58 -0.40 -1.48
C -2.80 -0.61 -0.88
N -3.77 -0.06 -1.66
N -3.22 0.46 -2.72
N -1.91 0.26 -2.61
C 0.38 1.58 -0.21
C 1.87 1.87 -0.50
O 2.51 0.60 -0.61
C 1.85 -0.24 0.34
C 2.31 -1.66 0.18
H -0.66 -0.70 3.88
H -1.17 1.00 4.09
H -2.20 -0.16 3.21
H -0.08 -1.79 -0.93
H 1.49 -0.18 -2.04
H -3.03 -1.11 0.04
H -1.27 0.54 -3.34
H 0.03 2.14 0.65
H -0.25 1.82 -1.06
H 2.03 2.40 -1.44
H 2.32 2.43 0.31
H 2.08 0.12 1.35
H 2.19 -2.01 -0.84
H 3.37 -1.73 0.44
H 1.75 -2.32 0.84

Vibrational wavenumbers, cm⁻¹: 27, 56, 62, 79, 102, 120, 163, 168, 186, 214, 230, 233, 259, 279, 290, 343, 355, 393, 435, 485, 526, 564, 585, 640, 673, 697, 734, 744, 775, 807, 811, 845, 868, 887, 942, 979, 991, 999, 1041, 1062, 1073, 1080, 1088, 1104, 1130, 1136, 1149, 1182, 1185, 1200, 1221, 1224, 1259, 1274, 1307, 1308, 1326, 1327, 1353, 1367, 1372, 1393, 1398, 1432, 1455, 1464, 1480, 1497, 1499, 1501, 1507, 1512, 1530, 1607, 1774, 2984, 3042, 3053, 3068, 3070, 3097, 3129, 3135, 3139, 3155, 3160, 3186, 3290, 3660, 3689
Zero-point energy: 689.2 kJ/mol
Entropy at 298.15 K (vibrations below 60 cm^-1 counted as 60): 531.6 J/(mol K)
Rotational constants (GHz): 0.627, 0.437, 0.326